Computed isomers (isolated molecules, 298.15 K, ±1 kJ/mol):

C9H14F3NO2:

isomer	ΔH relative to the lowest isomer listed (kJ/mol)
C[C@H](O)CC[C@]1(C(F)(F)F)C[C@H]1C(N)=O	26
C[C@H](O)CC[C@@]1(C(F)(F)F)C[C@@H]1C(N)=O	21
C[C@H](O)CC[C@@]1(C(F)(F)F)C[C@H]1C(N)=O	8
C[C@H](O)CC[C@]1(C(F)(F)F)C[C@@H]1C(N)=O	0

C15H17N:

isomer	ΔH relative to the lowest isomer listed (kJ/mol)
C=CC[C@H]1CC[C@H](c2ccc(C#N)cc2)C1	0
C=CC[C@H]1CC[C@@H](c2ccc(C#N)cc2)C1	0

C9H9FO:

isomer	ΔH relative to the lowest isomer listed (kJ/mol)
O[C@H](/C=C\F)c1ccccc1	0
O[C@H](/C=C/F)c1ccccc1	0

C11H13ClO:

isomer	ΔH relative to the lowest isomer listed (kJ/mol)
C/C(=C\c1ccc(Cl)cc1)CCO	0
C/C(=C/c1ccc(Cl)cc1)CCO	0